## Bond dissociation enthalpies, computed (isolated molecules, 298.15 K, some bonds left out, from a machine-learned potential, ±0.5 kcal/mol)

### O=C(OCCl)C(O)C(F)(F)F

| bond | radicals formed | bond dissociation enthalpy (kcal/mol) |
| --- | --- | --- |
| C-O | O=[C]C(O)C(F)(F)F + [O]CCl | 97.6 |
| C-O | [O]C(=O)C(O)C(F)(F)F + [CH2]Cl | 89.3 |
| C-Cl | [CH2]OC(=O)C(O)C(F)(F)F + chlorine atom ([Cl]) | 82.2 |
| C-C | O=[C]OCCl + O[CH]C(F)(F)F | 87.0 |
| C-O | O=C([CH]C(F)(F)F)OCCl + hydroxyl radical ([OH]) | 93.0 |
| C-C | O=C([CH]O)OCCl + F[C](F)F | 79.3 |
| C-F | O=C(OCCl)C(O)[C](F)F + fluorine atom ([F]) | 126.2 |
| C-H | O=C(O[CH]Cl)C(O)C(F)(F)F + hydrogen atom ([H]) | 99.3 |
| C-H | O=C(OCCl)[C](O)C(F)(F)F + hydrogen atom ([H]) | 87.8 |
| O-H | [O]C(C(=O)OCCl)C(F)(F)F + hydrogen atom ([H]) | 113.7 |

### O=C(OCCl)C(O)Cl

| bond | radicals formed | bond dissociation enthalpy (kcal/mol) |
| --- | --- | --- |
| C-O | O=[C]C(O)Cl + [O]CCl | 97.8 |
| C-Cl | [CH2]OC(=O)C(O)Cl + chlorine atom ([Cl]) | 82.1 |
| C-C | O=[C]OCCl + O[CH]Cl | 87.6 |
| C-O | O=C([CH]Cl)OCCl + hydroxyl radical ([OH]) | 90.0 |
| C-Cl | O=C([CH]O)OCCl + chlorine atom ([Cl]) | 68.3 |
| C-H | O=C(O[CH]Cl)C(O)Cl + hydrogen atom ([H]) | 99.1 |
| C-H | O=C(OCCl)[C](O)Cl + hydrogen atom ([H]) | 86.3 |
| O-H | [O]C(Cl)C(=O)OCCl + hydrogen atom ([H]) | 112.1 |